Calculated proton affinities (gas phase, 298.15 K, ±0.6 kcal/mol)

COc1ccc(C2C(=O)NC2C(=O)O)cc1:

ion formed: atom; proton affinity (kcal/mol)
- COc1ccc(C2C(=[OH+])NC2C(=O)O)cc1: O; 208.6
- COc1ccc(C2C(=O)NC2C(O)=[OH+])cc1: O; 196.6
- C[OH+]c1ccc(C2C(=O)NC2C(=O)O)cc1: O; 187.0
- COc1ccc(C2C(=O)NC2C(=O)[OH2+])cc1: O; 179.0

CC(=O)Nc1cccc(C(=O)NCN)c1:

- CC(=O)Nc1cccc(C(=O)NC[NH3+])c1: N; 227.8
- CC(=O)Nc1cccc(C(=[OH+])NCN)c1: O; 225.2
- CC(=[OH+])Nc1cccc(C(=O)NCN)c1: O; 210.4

CC(N)CO:

- CC([NH3+])CO: N; 222.7